Calculated positions (Å), a relaxed molecule. Atoms in the order of the SMILES, hydrogens last

O=C(O)C[C@H]1CN1

Bonds of each atom but hydrogen, with their lengths:
O1: C2 1.201
C2: O1 1.201, O3 1.337, C4 1.522
O3: C2 1.337, H8 0.985
C4: C2 1.522, C5 1.508, H9 1.087, H10 1.092
C5: C4 1.508, C6 1.476, N7 1.473, H11 1.081
C6: C5 1.476, N7 1.476, H12 1.079, H13 1.081
N7: C5 1.473, C6 1.476, H14 1.011

14
O=C(O)C[C@H]1CN1
O -1.257 -2.551 -0.351
C -0.537 -1.682 0.061
O -0.373 -1.472 1.371
C 0.282 -0.806 -0.877
C 0.437 0.647 -0.504
C -0.592 1.411 0.229
N 0.627 0.953 0.924
H 0.160 -0.654 1.502
H -0.172 -0.890 -1.861
H 1.274 -1.260 -0.935
H 1.046 1.215 -1.194
H -0.685 2.467 0.026
H -1.496 0.914 0.551
H 1.284 1.709 1.060